Heats of reaction (computed, gas phase, 298.15 K, from a machine-learned potential, ±0.9 kcal/mol)

reaction                                                                                 reaction enthalpy (kcal/mol)
O=C(O)CCC(=S)OCc1ccc(Cl)cc1 + methylamine, CN = CNC(=O)CCC(=S)OCc1ccc(Cl)cc1 + water, O  -7.7
O=C(O)CCC(=S)OCc1ccc(Cl)cc1 + methane, C = acetic acid, CC(=O)O + CCC(=S)OCc1ccc(Cl)cc1  2.7